Calculated geometry (isolated molecules, Å, at the energy minimum):

38
C14H19BN2O2
H -4.11 0.87 -1.58
N 1.11 -1.03 -0.77
C -1.56 0.53 -2.54
H -0.52 0.78 -2.78
C -1.73 -0.98 -2.48
H -1.79 -1.38 -3.50
H -2.49 -0.85 0.35
O 5.27 2.04 3.20
H 0.06 -2.36 -2.36
H 0.03 -0.14 1.58
H 1.28 1.08 3.34
H -3.70 1.30 0.07
O 3.26 2.18 4.53
H -2.17 0.91 -3.37
C -2.01 1.25 -1.26
C -3.36 0.73 -0.79
C 3.09 -0.05 0.13
H -3.77 -1.86 -2.20
H 5.72 2.50 3.91
H -1.90 -3.12 -0.27
H -1.28 1.09 -0.47
C -0.71 -1.90 -1.74
H 3.57 -0.38 -0.78
C 1.08 0.09 1.46
H 4.84 0.85 0.98
H -2.05 2.32 -1.45
N -0.11 -1.22 -0.61
C -3.25 -0.75 -0.42
C 3.79 0.63 1.12
B 3.94 1.80 3.40
C 1.79 0.77 2.44
C 1.74 -0.32 0.30
C -2.87 -1.60 -1.63
C -1.91 -2.77 -1.31
C 3.15 1.05 2.29
H -2.04 -3.61 -1.98
H 3.78 2.64 5.19
H -4.19 -1.12 -0.00
SMILES: OB(O)c1ccc(/N=N/[C@H]2C[C@H]3CCCC[C@H]32)cc1

20
C9H9NS
C -1.99 0.94 0.53
H 1.49 -0.03 1.89
N 1.04 -0.53 -2.32
C 0.72 -1.64 -0.15
C -1.42 1.68 1.56
H 2.40 -0.42 -0.78
H 1.30 -2.17 0.61
C 0.51 0.24 1.51
H 0.28 1.90 2.85
C -1.31 -0.15 -0.01
C 1.71 -1.15 -1.21
C 0.36 0.36 -2.72
C -0.05 -0.51 0.47
H -1.76 -0.72 -0.81
H -2.96 1.20 0.14
H 2.29 -1.98 -1.59
S -0.53 1.49 -3.37
C -0.17 1.33 2.05
H -1.95 2.52 1.97
H 0.04 -2.36 -0.61
SMILES: S=C=NCCc1ccccc1

15
C6H5NO3
H -2.27 -0.49 -0.12
H -1.44 -0.03 -2.38
C -0.40 0.07 0.92
O 1.79 0.65 1.60
N -0.38 -1.22 1.70
C 1.44 0.76 -0.73
C 0.57 0.57 -1.74
O 0.41 -2.07 1.33
C -0.80 0.11 -1.52
O -1.19 -1.34 2.60
C 1.04 0.51 0.66
C -1.26 -0.14 -0.29
H 2.45 1.09 -0.88
H -0.86 0.79 1.60
H 0.89 0.75 -2.75
SMILES: O=C1C=CC=C[C@H]1[N+](=O)[O-]

18
C4H9NO3Si
H 2.23 -3.16 -0.34
O -1.86 2.56 1.41
H 0.88 -4.03 -2.14
H -0.75 -1.52 -1.77
O 0.42 -0.59 -0.32
H -2.29 0.78 0.47
C -0.66 2.53 1.34
Si 1.38 -2.80 -1.50
H 0.84 1.89 -0.01
C -0.09 -1.79 -0.94
H -0.48 4.18 2.19
C 0.20 1.44 0.75
N -1.76 0.02 0.05
O 0.12 3.51 1.83
C -0.52 0.26 0.15
H -0.72 -2.33 -0.22
H 2.18 -2.04 -2.47
H 0.88 1.09 1.53
SMILES: N=C(CC(=O)O)OC[SiH3]